Bond dissociation enthalpies, computed (isolated molecules, 298.15 K, machine-learned potential, ±2 kJ/mol)

NC(=O)CNC(=O)c1cccc(C2CC2)c1

{"bond": "C-N", "radicals_formed": "amino radical, [NH2] + O=[C]CNC(=O)c1cccc(C2CC2)c1", "bond_dissociation_enthalpy_kj_per_mol": 426.6}
{"bond": "C-C", "radicals_formed": "N[C]=O + [CH2]NC(=O)c1cccc(C2CC2)c1", "bond_dissociation_enthalpy_kj_per_mol": 343.9}
{"bond": "C-N", "radicals_formed": "[CH2]C(N)=O + [NH]C(=O)c1cccc(C2CC2)c1", "bond_dissociation_enthalpy_kj_per_mol": 389.7}
{"bond": "C-N", "radicals_formed": "[NH]CC(N)=O + O=[C]c1cccc(C2CC2)c1", "bond_dissociation_enthalpy_kj_per_mol": 401.5}
{"bond": "C-C", "radicals_formed": "NC(=O)CN[C]=O + [c]1cccc(C2CC2)c1", "bond_dissociation_enthalpy_kj_per_mol": 430.5}
{"bond": "C-C", "radicals_formed": "NC(=O)CNC(=O)c1c[c]ccc1 + [CH]1CC1", "bond_dissociation_enthalpy_kj_per_mol": 474.7}
{"bond": "N-H", "radicals_formed": "[NH]C(=O)CNC(=O)c1cccc(C2CC2)c1 + hydrogen atom, [H]", "bond_dissociation_enthalpy_kj_per_mol": 476.7}
{"bond": "C-H", "radicals_formed": "NC(=O)[CH]NC(=O)c1cccc(C2CC2)c1 + hydrogen atom, [H]", "bond_dissociation_enthalpy_kj_per_mol": 353.2}
{"bond": "N-H", "radicals_formed": "NC(=O)C[N]C(=O)c1cccc(C2CC2)c1 + hydrogen atom, [H]", "bond_dissociation_enthalpy_kj_per_mol": 447.9}
{"bond": "C-H", "radicals_formed": "NC(=O)CNC(=O)c1[c]ccc(C2CC2)c1 + hydrogen atom, [H]", "bond_dissociation_enthalpy_kj_per_mol": 465.6}
{"bond": "C-H", "radicals_formed": "NC(=O)CNC(=O)c1c[c]cc(C2CC2)c1 + hydrogen atom, [H]", "bond_dissociation_enthalpy_kj_per_mol": 472.4}
{"bond": "C-H", "radicals_formed": "NC(=O)CNC(=O)c1cc[c]c(C2CC2)c1 + hydrogen atom, [H]", "bond_dissociation_enthalpy_kj_per_mol": 471.0}
{"bond": "C-H", "radicals_formed": "NC(=O)CNC(=O)c1cccc([C]2CC2)c1 + hydrogen atom, [H]", "bond_dissociation_enthalpy_kj_per_mol": 410.7}
{"bond": "C-H", "radicals_formed": "NC(=O)CNC(=O)c1cccc(C2[CH]C2)c1 + hydrogen atom, [H]", "bond_dissociation_enthalpy_kj_per_mol": 453.4}
{"bond": "C-H", "radicals_formed": "NC(=O)CNC(=O)c1[c]c(C2CC2)ccc1 + hydrogen atom, [H]", "bond_dissociation_enthalpy_kj_per_mol": 462.9}

CC(C)c1cc(S)cc(N(C)C)c1

{"bond": "C-C", "radicals_formed": "methyl radical, [CH3] + C[CH]c1cc(S)cc(N(C)C)c1", "bond_dissociation_enthalpy_kj_per_mol": 321.5}
{"bond": "C-C", "radicals_formed": "isopropyl radical, C[CH]C + CN(C)c1c[c]cc(S)c1", "bond_dissociation_enthalpy_kj_per_mol": 420.1}
{"bond": "C-S", "radicals_formed": "CC(C)c1c[c]cc(N(C)C)c1 + sulfanyl radical, [SH]", "bond_dissociation_enthalpy_kj_per_mol": 367.0}
{"bond": "C-N", "radicals_formed": "CC(C)c1c[c]cc(S)c1 + C[N]C", "bond_dissociation_enthalpy_kj_per_mol": 395.6}
{"bond": "C-N", "radicals_formed": "C[N]c1cc(S)cc(C(C)C)c1 + methyl radical, [CH3]", "bond_dissociation_enthalpy_kj_per_mol": 293.2}
{"bond": "C-H", "radicals_formed": "[CH2]C(C)c1cc(S)cc(N(C)C)c1 + hydrogen atom, [H]", "bond_dissociation_enthalpy_kj_per_mol": 424.4}
{"bond": "C-H", "radicals_formed": "C[C](C)c1cc(S)cc(N(C)C)c1 + hydrogen atom, [H]", "bond_dissociation_enthalpy_kj_per_mol": 364.6}
{"bond": "C-H", "radicals_formed": "CC(C)c1[c]c(S)cc(N(C)C)c1 + hydrogen atom, [H]", "bond_dissociation_enthalpy_kj_per_mol": 473.8}
{"bond": "S-H", "radicals_formed": "CC(C)c1cc([S])cc(N(C)C)c1 + hydrogen atom, [H]", "bond_dissociation_enthalpy_kj_per_mol": 334.5}
{"bond": "C-H", "radicals_formed": "CC(C)c1cc(S)[c]c(N(C)C)c1 + hydrogen atom, [H]", "bond_dissociation_enthalpy_kj_per_mol": 469.2}
{"bond": "C-H", "radicals_formed": "[CH2]N(C)c1cc(S)cc(C(C)C)c1 + hydrogen atom, [H]", "bond_dissociation_enthalpy_kj_per_mol": 377.3}
{"bond": "C-H", "radicals_formed": "CC(C)c1[c]c(N(C)C)cc(S)c1 + hydrogen atom, [H]", "bond_dissociation_enthalpy_kj_per_mol": 465.2}